## Enthalpies of isomers (computed, isolated molecules, 298.15 K)

### C10H17NO2S (±1 kJ/mol)

{"isomer": "C#C[C@@H]1C[C@@H](S(C)(=O)=O)CC[C@@H]1CN", "relative_enthalpy_kj_per_mol": 0.0}
{"isomer": "C#C[C@@H]1C[C@H](S(C)(=O)=O)CC[C@H]1CN", "relative_enthalpy_kj_per_mol": 2.1}
{"isomer": "C#C[C@@H]1C[C@@H](S(C)(=O)=O)CC[C@H]1CN", "relative_enthalpy_kj_per_mol": 8.9}
{"isomer": "C#C[C@@H]1C[C@H](S(C)(=O)=O)CC[C@@H]1CN", "relative_enthalpy_kj_per_mol": 9.4}

### C10H14BF (±2 kJ/mol)

{"isomer": "CC(C)CBc1ccc(F)cc1", "relative_enthalpy_kj_per_mol": 0.0}
{"isomer": "CC(C)BCc1ccc(F)cc1", "relative_enthalpy_kj_per_mol": 24.5}

### C7H15BN2O2 (±2 kJ/mol)

{"isomer": "CC(C)(C)[C@@](N)(C#N)CB(O)O", "relative_enthalpy_kj_per_mol": 0.0}
{"isomer": "CC(C)(C)C[C@@](N)(C#N)B(O)O", "relative_enthalpy_kj_per_mol": 20.3}
{"isomer": "OB(O)[C@@]12CCCC[C@@H]1NCN2", "relative_enthalpy_kj_per_mol": 25.6}

### C5H6N2O (±0.8 kJ/mol)

{"isomer": "C/C(=C\\C#N)C(N)=O", "relative_enthalpy_kj_per_mol": 0.0}
{"isomer": "C/C(=C/C#N)C(N)=O", "relative_enthalpy_kj_per_mol": 4.1}

### C8H14OS2 (±0.9 kJ/mol)

{"isomer": "C1CC[C@@H]2SCSC[C@H]2OC1", "relative_enthalpy_kj_per_mol": 0.0}
{"isomer": "C1CC[C@@H]2SCSC[C@@H]2OC1", "relative_enthalpy_kj_per_mol": 11.6}

### C8H7N5O3S (±1.1 kJ/mol)

{"isomer": "CCc1noc(C(=O)c2nc(/C=N/O)ns2)n1", "relative_enthalpy_kj_per_mol": 0.0}
{"isomer": "CCc1noc(C(=O)c2nc(/C=N\\O)ns2)n1", "relative_enthalpy_kj_per_mol": 2.0}

### C14H25N3O2 (±1.2 kJ/mol)

{"isomer": "CC(C)(C)[C@@H](N)[C@@]12CC[C@H](/C(=N\\O)C(N)=O)[C@@H]1CC2", "relative_enthalpy_kj_per_mol": 0.0}
{"isomer": "CC(C)(C)[C@@H](N)[C@@]12CC[C@@H]1[C@H](/C(=N/O)C(N)=O)CC2", "relative_enthalpy_kj_per_mol": 3.2}
{"isomer": "CC(C)(C)[C@@H](N)[C@@]12CC[C@@H](/C(=N/O)C(N)=O)[C@@H]1CC2", "relative_enthalpy_kj_per_mol": 5.0}
{"isomer": "CC(C)(C)[C@@H](N)[C@@]12CC[C@H](/C(=N/O)C(N)=O)[C@H]1CC2", "relative_enthalpy_kj_per_mol": 116.0}

### C12H10BrNO2S (±3 kJ/mol)

{"isomer": "O=S(=O)(Cc1ccc(Br)cc1)c1ccncc1", "relative_enthalpy_kj_per_mol": 0.0}
{"isomer": "O=[N+]([O-])c1ccc([C@@H](Br)Cc2cccs2)cc1", "relative_enthalpy_kj_per_mol": 201.1}